**Calculated isomers (gas phase, 298.15 K)**

C9H11NO2S (±0.6 kcal/mol)

| isomer | ΔH relative to the lowest isomer listed (kcal/mol) |
| --- | --- |
| CSc1c(CN)cccc1C(=O)O | 0.0 |
| CS(=O)(=O)/C=C/Cc1ccncc1 | 32.1 |

C13H14F2 (±0.2 kcal/mol)

| isomer | ΔH relative to the lowest isomer listed (kcal/mol) |
| --- | --- |
| FC(F)[C@H]1C=CCC[C@H]1c1ccccc1 | 1.8 |
| FC(F)[C@H]1C=CCC[C@@H]1c1ccccc1 | 0.0 |